**Geometry, computed (isolated molecules, Å, at the energy minimum)**

CO[C@@H]1SC[C@H](Oc2nccs2)S1, C7H9NO2S3:

Rotational constants (GHz): 1.101, 0.371, 0.352

22
CO[C@@H]1SC[C@H](Oc2nccs2)S1
H 4.662 -1.012 -0.438
S -1.542 -1.050 -0.471
C -0.493 1.622 -1.807
H -0.267 2.239 -2.671
H -1.438 0.941 2.587
S 2.824 0.512 0.162
C 1.418 -0.396 0.600
C -2.403 0.499 -0.917
H -0.367 2.198 -0.891
O 0.328 0.286 0.969
S -2.597 1.527 0.589
C -0.863 -0.499 1.101
C -1.896 0.367 1.783
C 2.796 -2.019 0.127
H -3.387 0.211 -1.274
H -0.635 -1.395 1.675
H -2.678 -0.271 2.187
H 3.053 -3.061 0.025
C 3.636 -0.983 -0.119
O -1.843 1.210 -1.970
N 1.521 -1.683 0.539
H 0.172 0.757 -1.787

CS(=O)(=O)OCCC1CC1, C6H12O3S:

Rotational constants (GHz): 2.760, 0.529, 0.518

22
CS(=O)(=O)OCCC1CC1
H -0.617 -0.142 2.390
H 1.382 -0.614 -3.118
H 0.966 -0.593 1.775
H 1.983 -2.154 -2.420
C -0.653 -0.928 0.429
H 1.042 3.188 2.004
C 0.350 2.374 2.158
O -0.511 -3.137 -1.591
H -0.999 3.073 0.528
H 0.938 -2.173 -3.869
H -1.574 -0.455 0.090
C 0.248 1.318 1.099
O 0.267 -0.992 -0.695
C 0.023 -0.113 1.505
C 1.167 -1.662 -2.938
H -1.785 1.946 1.720
H 0.241 2.060 3.185
S -0.279 -1.778 -1.952
O -1.333 -1.031 -2.555
H 0.870 1.453 0.225
C -0.869 2.306 1.276
H -0.857 -1.947 0.755

CSc1ccc2cc(Cc3ccccc3)oc2c1, C16H14OS:

Rotational constants (GHz): 1.420, 0.141, 0.135

32
CSc1ccc2cc(Cc3ccccc3)oc2c1
H 1.188 -3.536 1.083
H 1.270 0.118 1.310
H -1.990 -1.716 1.088
C 1.661 -3.374 3.171
C -0.057 2.709 -2.827
H -1.469 1.938 -5.335
C 1.019 3.079 -1.993
H -2.606 2.952 -4.401
H -0.892 -2.694 0.135
C -1.720 2.953 -5.033
C -0.823 1.584 -2.537
C -0.157 -2.204 2.087
C -0.417 -0.637 0.184
C -0.485 -1.619 3.309
H 1.595 3.959 -2.248
S -0.335 3.750 -4.218
C -0.936 -1.865 0.846
H 2.180 2.649 -0.247
C 1.325 -2.788 4.386
C -0.463 0.871 -1.404
C 0.602 0.205 0.471
O -1.087 -0.256 -0.957
C 0.594 1.211 -0.561
H -1.919 3.547 -5.922
H 2.494 -4.060 3.112
C 1.350 2.346 -0.869
H 1.894 -3.018 5.276
C 0.924 -3.080 2.029
H -0.017 -1.449 5.394
C 0.250 -1.908 4.453
H -1.322 -0.934 3.363
H -1.654 1.267 -3.147

CC(=O)O[C@@H](CO)NC(=O)c1ccccc1, C11H13NO4:

Rotational constants (GHz): 0.964, 0.276, 0.272

29
CC(=O)O[C@@H](CO)NC(=O)c1ccccc1
O -1.407 -2.256 0.225
C -0.491 0.501 -1.045
C -2.427 -0.629 1.834
C -1.820 -0.875 0.451
H 0.572 -4.637 1.222
O -1.119 0.134 -2.020
C 0.621 1.495 -1.140
H 0.489 -4.007 -0.440
H -0.936 -4.749 0.269
C -0.059 -4.146 0.490
H 3.403 2.633 0.427
H -2.934 -1.540 2.159
C 2.646 3.383 -1.436
O -1.504 -0.165 2.790
C 2.629 2.553 -0.322
C 0.652 2.318 -2.265
N -0.762 0.034 0.213
C -0.477 -2.804 1.008
C 1.657 3.264 -2.409
H -0.845 -0.867 2.880
H -3.173 0.157 1.724
H -0.119 2.198 -3.012
H 3.431 4.118 -1.550
O -0.021 -2.286 2.004
H 1.632 0.954 0.688
H 1.672 3.906 -3.278
H -2.575 -0.760 -0.322
H -0.353 0.465 1.025
C 1.617 1.611 -0.171